Acidities, computed (isolated molecules, 298.15 K, ±0.02 eV)

**COC(=O)COC(=O)C(N)C1CC1**

ion formed	atom	deprotonation enthalpy (eV)
COC(=O)[CH-]OC(=O)C(N)C1CC1	C	15.767
COC(=O)COC(=O)[C-](N)C1CC1	C	15.843
COC(=O)COC(=O)C([NH-])C1CC1	N	16.541

**N#CC(N)(CCO)CC1CC1**

ion formed	atom	deprotonation enthalpy (eV)
N#CC(N)(CC[O-])CC1CC1	O	15.563
N#CC([NH-])(CCO)CC1CC1	N	15.724